Heart of single atoms of C and H, C10H10, calculated:

Start (Å):
H (0.03, 1.03, 0.03); C (0.63, 2.17, -0.02); H (1.42, 2.48, -0.01); C (2.28, 2.43, -0.09); H (3.10, 1.82, -0.02); C (3.37, 0.88, 0.05); H (3.18, -0.17, 0.13); C (2.52, -0.98, 0.08); H (1.78, -1.67, 0.05); C (0.91, -2.43, -0.07); H (0.30, -3.24, -0.10); C (-0.99, -2.49, 0.02); H (-1.63, -1.74, -0.11); C (-2.45, -0.96, 0.02); H (-3.07, -0.24, 0.07); C (-3.44, 0.80, -0.08); H (-3.19, 1.86, -0.13); C (-2.44, 2.46, 0.11); H (-1.39, 2.57, -0.03); C (-0.56, 1.89, -0.00)

Relaxed: 2 C3H3 and 2 C2H2
Energy released: 1294 kcal/mol, ±2%

---

Heart of single atoms of K, K20:

Start (Å):
K 0.12 3.16 -0.07
K 1.43 5.75 -0.09
K 3.90 7.40 -0.04
K 6.93 7.10 0.12
K 9.18 5.20 -0.10
K 9.99 2.23 0.05
K 9.04 -0.55 0.03
K 7.12 -2.92 -0.04
K 4.99 -4.93 0.08
K 2.65 -7.06 0.03
K 0.65 -9.31 -0.11
K -2.68 -7.05 -0.06
K -4.90 -4.96 0.01
K -7.27 -2.88 -0.06
K -9.19 -0.44 0.08
K -10.06 2.46 0.01
K -9.16 5.19 0.07
K -6.95 7.17 0.05
K -3.90 7.32 -0.03
K -1.44 5.89 -0.00

Relaxed: K20
Energy released: 15.3 eV, ±2%

Relaxed positions (Å):
K 1.25 -2.31 0.65
K 3.89 1.25 1.52
K -0.94 3.57 -4.20
K 2.68 4.86 -1.63
K 5.61 5.28 1.62
K 6.46 2.34 -1.85
K 5.30 -2.03 -1.26
K 2.62 0.57 -3.57
K 1.56 -3.92 -3.51
K -1.78 -0.99 -3.23
K -2.05 -4.80 -0.63
K -1.57 -3.94 3.85
K 0.08 0.36 4.08
K -3.51 -0.96 1.13
K -3.92 -0.38 5.61
K -3.20 3.30 2.95
K -5.80 6.06 0.64
K -4.50 2.50 -1.67
K -1.53 6.13 -0.44
K -0.19 1.85 -0.14

Heated to 2200 K, 1.5 ps at each temperature: K10, 2 K2 and 6 K

---

Table of single atoms of C, H and S, C7H6S8:

Start (Å):
S -2.90 -1.82 -0.10
C -0.03 -1.96 -0.03
S 1.19 -1.78 0.02
H 2.55 -1.91 0.02
C 2.85 -0.81 0.01
S 2.87 0.56 -0.08
H 2.81 1.84 0.02
C 1.32 1.82 0.04
S 0.15 1.87 0.01
H -1.32 1.90 -0.03
C -2.61 1.87 0.13
S -2.87 0.84 -0.05
H -2.81 -0.54 0.03
C -2.84 -1.86 -1.38
S -2.83 -1.80 -2.84
H -2.71 1.87 -1.36
C -2.68 1.81 -2.86
S 2.81 -1.87 -1.38
H 2.76 -1.79 -2.78
C 2.56 1.82 -1.44
S 2.78 1.79 -2.78

Relaxed: C3H4S4, C2H2S, CS2 and CS
Energy released: 71.3 eV, ±2%

Relaxed positions (Å):
S (-1.88, -2.89, -2.41); C (-1.32, -0.59, 2.13); S (-0.57, -1.67, 1.35); H (4.75, -1.90, 0.71); C (3.81, -1.53, 0.30); S (3.87, 0.19, 0.24); H (1.73, 1.53, 1.31); C (1.47, 1.33, 0.27); S (-0.07, 1.99, -0.18); H (-3.35, 2.77, -0.01); C (-3.38, 2.03, -0.79); S (-3.28, 0.20, -0.93); H (-0.12, 1.42, -1.39); C (-1.47, -1.65, -3.26); S (-1.07, -0.42, -4.11); H (-3.67, 1.88, -3.05); C (-3.52, 1.67, -2.01); S (2.63, -2.55, -0.16); H (2.06, -0.96, -2.13); C (2.33, 0.64, -0.49); S (2.10, 0.38, -2.22)

---

Wheel of single atoms of H, Na and O, Na6H12O8:

Start (Å):
O 5.30 -0.00 0.06
O 4.80 1.78 0.15
Na 2.66 4.69 -0.03
H 0.94 5.03 -0.12
Na -0.95 5.10 -0.01
H -2.72 4.60 -0.09
H -4.01 3.28 0.04
O -4.94 1.79 0.10
Na -5.40 -0.05 0.10
H -4.99 -1.76 -0.04
H -3.94 -3.30 0.01
Na -2.65 -4.60 0.06
H -0.87 -5.17 -0.01
O 0.88 -5.11 0.03
O 2.65 -4.57 0.06
H 4.03 -3.36 0.05
O 4.85 -1.80 0.02
H -3.66 0.07 0.07
O -1.77 0.07 0.04
H -0.02 -0.02 -0.01
Na 1.69 0.01 0.03
H 3.53 -0.04 -0.05
O -0.01 -3.50 0.00
Na -0.07 -1.75 0.06
H 0.01 1.80 -0.03
H -0.05 3.64 0.05

Relaxed: Na6H10O8 and H2
Energy released: 4649 kJ/mol, ±2%

Relaxed positions (Å):
O 4.06 2.04 -0.96
O 2.85 1.67 -0.50
Na 2.62 3.75 -1.30
H 0.84 4.63 -1.62
Na -0.93 3.77 -1.11
H -1.87 2.34 0.00
H -1.67 2.22 1.55
O -1.52 1.71 2.38
Na -1.60 0.13 0.65
H -5.24 -1.77 0.32
H -5.86 -2.16 0.47
Na -3.75 -3.56 0.67
H -1.84 -5.60 1.31
O 0.95 -1.90 -0.06
O 0.56 -0.99 0.85
H 5.53 -0.83 -1.00
O 4.85 -0.42 -0.47
H -0.77 2.12 2.81
O -2.71 -1.70 0.01
H -2.94 -1.46 -0.89
Na 2.69 -0.55 0.12
H 4.81 0.53 -0.72
O -2.05 -4.71 1.03
Na -0.93 -2.98 0.51
H -0.59 0.60 -1.80
H -0.22 -0.04 -1.72

Heated to 2200 K, 1.5 ps at each temperature: Na6H4O6, 2 H2O and 2 H2 (hydrogen)